Conformers, calculated (gas phase, atoms numbered as in the SMILES, hydrogens last, from a machine-learned potential, ±0.004 eV):

CC(=O)NCOC(=O)[C@H](O)Cc1ccccc1

| conformer | shape | ΔE (eV) |
| --- | --- | --- |
| 1 | C1-C2-N4-C5 177°; C2-N4-C5-O6 -90°; N4-C5-O6-C7 -70°; C5-O6-C7-O8 4°; O6-C7-C9-O10 -177°; hydrogen bond O10-H···O8 2.05 Å | 0.000 |
| 2 | C1-C2-N4-C5 175°; C2-N4-C5-O6 -91°; N4-C5-O6-C7 -69°; C5-O6-C7-O8 4°; O6-C7-C9-O10 -176°; hydrogen bond O10-H···O8 2.05 Å | 0.000 |
| 3 | C1-C2-N4-C5 176°; C2-N4-C5-O6 -93°; N4-C5-O6-C7 -70°; C5-O6-C7-O8 6°; O6-C7-C9-O10 -146°; hydrogen bond O10-H···O8 2.24 Å | 0.072 |
| 4 | C1-C2-N4-C5 177°; C2-N4-C5-O6 -90°; N4-C5-O6-C7 -69°; C5-O6-C7-O8 0°; O6-C7-C9-O10 -176°; hydrogen bond O10-H···O8 2.05 Å | 0.074 |
| 5 | C1-C2-N4-C5 177°; C2-N4-C5-O6 -92°; N4-C5-O6-C7 -68°; C5-O6-C7-O8 1°; O6-C7-C9-O10 -172°; hydrogen bond O10-H···O8 2.05 Å | 0.074 |

CC(=O)NCOC(=O)[C@H](O)Cl

| conformer | shape | ΔE (eV) |
| --- | --- | --- |
| 1 | C1-C2-N4-C5 -174°; C2-N4-C5-O6 89°; N4-C5-O6-C7 68°; C5-O6-C7-O8 3°; O6-C7-C9-O10 -157°; hydrogen bond O10-H···O8 2.18 Å | 0.000 |
| 2 | C1-C2-N4-C5 174°; C2-N4-C5-O6 -85°; N4-C5-O6-C7 -68°; C5-O6-C7-O8 -4°; O6-C7-C9-O10 33° | 0.060 |
| 3 | C1-C2-N4-C5 172°; C2-N4-C5-O6 -86°; N4-C5-O6-C7 -68°; C5-O6-C7-O8 -4°; O6-C7-C9-O10 33° | 0.060 |
| 4 | C1-C2-N4-C5 -177°; C2-N4-C5-O6 86°; N4-C5-O6-C7 70°; C5-O6-C7-O8 -2°; O6-C7-C9-O10 39° | 0.066 |
| 5 | C1-C2-N4-C5 -14°; C2-N4-C5-O6 -77°; N4-C5-O6-C7 -73°; C5-O6-C7-O8 2°; O6-C7-C9-O10 -159°; hydrogen bond O10-H···O8 2.17 Å | 0.099 |

CC(=O)NCOC(=O)[C@H](O)N(C)C

| conformer | shape | ΔE (eV) |
| --- | --- | --- |
| 1 | C1-C2-N4-C5 174°; C2-N4-C5-O6 -91°; N4-C5-O6-C7 -69°; C5-O6-C7-O8 1°; O6-C7-C9-O10 -168°; hydrogen bond O10-H···O8 2.07 Å | 0.000 |
| 2 | C1-C2-N4-C5 172°; C2-N4-C5-O6 -88°; N4-C5-O6-C7 -68°; C5-O6-C7-O8 1°; O6-C7-C9-O10 -166°; hydrogen bond O10-H···O8 2.06 Å | 0.065 |
| 3 | C1-C2-N4-C5 -173°; C2-N4-C5-O6 86°; N4-C5-O6-C7 66°; C5-O6-C7-O8 2°; O6-C7-C9-O10 -139° | 0.066 |
| 4 | C1-C2-N4-C5 174°; C2-N4-C5-O6 -92°; N4-C5-O6-C7 -69°; C5-O6-C7-O8 2°; O6-C7-C9-O10 -135° | 0.087 |
| 5 | C1-C2-N4-C5 176°; C2-N4-C5-O6 -79°; N4-C5-O6-C7 165°; C5-O6-C7-O8 7°; O6-C7-C9-O10 -139° | 0.160 |